Proton affinities of CCC(N)C(=O)NCC(F)(F)F (calculated, isolated molecules, 298.15 K, from a machine-learned potential, ±2 kJ/mol)

| ion formed | atom | proton affinity (kJ/mol) |
| --- | --- | --- |
| CCC([NH3+])C(=O)NCC(F)(F)F | N | 917.5 |
| CCC(N)C(=[OH+])NCC(F)(F)F | O | 900.7 |